Calculated geometry and vibrations of C=C(C)c1cccc(/C=C/C2CC2)c1, C14H16 (gas phase, Å, at the energy minimum)

30
C=C(C)c1cccc(/C=C/C2CC2)c1
C 1.4477 -2.0048 -3.8021
C 1.3263 -1.7618 -2.4911
C 2.4466 -2.0825 -1.5419
C 0.0961 -1.1574 -1.9271
C -1.1504 -1.3629 -2.5339
C -2.2944 -0.7910 -2.0001
C -2.2175 -0.0062 -0.8544
C -0.9917 0.2126 -0.2246
C -0.9531 1.0537 0.9781
C 0.1450 1.5294 1.5774
C 0.1586 2.3525 2.8062
C -1.0132 2.4108 3.7388
C 0.2304 1.6766 4.1564
C 0.1514 -0.3855 -0.7678
H 2.3427 -2.4626 -4.1993
H 0.6722 -1.7386 -4.5055
H 2.0891 -2.6792 -0.7026
H 2.8877 -1.1745 -1.1287
H 3.2338 -2.6310 -2.0540
H -1.2217 -1.9981 -3.4053
H -3.2527 -0.9683 -2.4683
H -3.1136 0.4355 -0.4383
H -1.9225 1.3179 1.3869
H 1.1209 1.3112 1.1557
H 0.7426 3.2608 2.7297
H -1.8818 1.8156 3.5033
H -1.2271 3.3563 4.2123
H 0.1862 0.5978 4.1607
H 0.8601 2.1185 4.9131
H 1.1021 -0.2446 -0.2738

Harmonic vibrations (cm^-1): 21, 39, 74, 76, 104, 142, 177, 212, 245, 267, 349, 358, 382, 433, 450, 492, 517, 533, 606, 633, 696, 731, 738, 782, 804, 825, 833, 863, 903, 908, 914, 926, 937, 976, 986, 995, 1016, 1023, 1032, 1049, 1068, 1082, 1111, 1122, 1135, 1138, 1189, 1204, 1224, 1235, 1282, 1332, 1341, 1349, 1357, 1412, 1415, 1438, 1467, 1472, 1491, 1504, 1515, 1523, 1624, 1647, 1683, 1704, 3035, 3097, 3131, 3139, 3145, 3150, 3151, 3153, 3156, 3174, 3189, 3199, 3204, 3234, 3240, 3247
Zero-point energy: 674.4 kJ/mol
Entropy at 298.15 K (vibrations below 60 cm^-1 counted as 60): 486.5 J/(mol K)
Rotational constants (GHz): 1.346, 0.320, 0.266